Electron affinities of radicals (calculated, isolated molecules, 298.15 K, ±0.02 eV)

| radical | anion | electron affinity (eV) |
| --- | --- | --- |
| [CH2]C(=O)Oc1cc(C(=O)OC)no1 | [CH2-]C(=O)Oc1cc(C(=O)OC)no1 | 2.762 |